## Reaction enthalpies from bond strengths (computed, gas phase, 298.15 K, bond dissociation enthalpies in kJ/mol, from a machine-learned potential, ±2 kJ/mol)

CC=CCOP(=O)(OC)OC + Cl -> COP(=O)(OC)OCCl + C=CC: ΔH 39.6 kJ/mol
  broken: C-C in CC=CCOP(=O)(OC)OC 423.0, Cl-H in Cl 431.1
  formed: C-Cl in COP(=O)(OC)OCCl 349.3, C-H in C=CC 465.2

CC=CCP(=O)(O)O + ClCl -> O=P(O)(O)CCl + CC=CCl: ΔH -67.4 kJ/mol
  broken: C-C in CC=CCP(=O)(O)O 426.0, Cl-Cl in ClCl 242.0
  formed: C-Cl in O=P(O)(O)CCl 334.9, C-Cl in CC=CCl 400.5

CCC=CCOOC + [H][H] -> CCC=CCOO + C: ΔH -81.8 kJ/mol
  broken: O-C in CCC=CCOOC 279.7, H-H in [H][H] 435.4
  formed: O-H in CCC=CCOO 358.9, C-H in C 438.0